Reaction enthalpies from bond strengths, computed (isolated molecules, 298.15 K, bond dissociation enthalpies in kJ/mol, machine-learned potential, ±2 kJ/mol)

OCCc1nnn[nH]1 + BrBr (bromine) -> OCBr + BrCc1nnn[nH]1
Broken: C-C in OCCc1nnn[nH]1 342, Br-Br in BrBr (bromine) 192
Formed: C-Br in OCBr 287, C-Br in BrCc1nnn[nH]1 249
ΔH = 534 - 536 = -2 kJ/mol